Pretzel cut from gallium nitride, Ga10N10, heated, 1.5 ps at each temperature, computed

temperature (K)  bonds left from before heating  pieces  outcome
300              100%                            1       bends but holds
700              100%                            1       bends but holds
1100             100%                            1       bends but holds
1600             100%                            1       bends but holds
2200             100%                            1       bends but holds

Ring cut from germanium, Ge90H106, heated, 1.5 ps at each temperature

temperature (K): 300, 700, 1100, 1600, 2200
bonds left from before heating: 100%, 100%, 100%, 100%, 98%
pieces: 1, 1, 1, 1, 1
outcome: holds its shape, holds its shape, holds its shape, holds its shape, holds its shape

Windmill cut from germanium, Ge28H36, heated, 1.5 ps at each temperature

{"temperature (K)": "300", "bonds left from before heating": "100%", "pieces": "1", "outcome": "holds its shape"}
{"temperature (K)": "700", "bonds left from before heating": "100%", "pieces": "1", "outcome": "holds its shape"}
{"temperature (K)": "1100", "bonds left from before heating": "100%", "pieces": "1", "outcome": "holds its shape"}
{"temperature (K)": "1600", "bonds left from before heating": "100%", "pieces": "1", "outcome": "holds its shape"}
{"temperature (K)": "2200", "bonds left from before heating": "93%", "pieces": "1", "outcome": "holds its shape"}